Calculated geometry and vibrations (isolated molecules, Å, at the energy minimum)

FC[C@@H]1N[C@H]1Cl, C3H5ClFN:

Vibrational wavenumbers, cm⁻¹: 86, 151, 250, 359, 411, 485, 751, 828, 893, 985, 1032, 1060, 1081, 1134, 1179, 1217, 1269, 1280, 1314, 1398, 1481, 1522, 3066, 3124, 3175, 3199, 3533
Zero-point energy: 51.8 kcal/mol
Entropy at 298.15 K (vibrations below 60 cm^-1 counted as 60): 333.6 J/(mol K)
Rotational constants (GHz): 6.239, 1.500, 1.284

11
C3H5ClFN
C -0.10 -0.08 0.42
C -0.95 0.23 -0.73
H 1.74 0.09 -0.64
Cl -2.63 0.66 -0.44
H 1.92 -0.48 1.04
H -1.29 -1.67 -0.11
C 1.37 0.20 0.38
F 1.61 1.49 0.81
H -0.58 -0.03 1.39
H -0.57 0.72 -1.61
N -0.53 -1.14 -0.52

FC[C@@H]1N[C@H]1OC(F)(F)F, C4H5F4NO:

Vibrational wavenumbers, cm⁻¹: 34, 68, 101, 132, 223, 250, 325, 387, 443, 534, 597, 640, 664, 685, 809, 886, 917, 947, 999, 1047, 1109, 1129, 1143, 1175, 1206, 1237, 1267, 1284, 1313, 1316, 1371, 1424, 1510, 1519, 3066, 3121, 3168, 3194, 3515
Zero-point energy: 64.0 kcal/mol
Entropy at 298.15 K (vibrations below 60 cm^-1 counted as 60): 402.1 J/(mol K)
Rotational constants (GHz): 3.215, 0.647, 0.633

15
C4H5F4NO
N -0.80 0.91 0.50
H -1.17 -1.11 1.14
C -1.96 -0.92 -0.89
C 0.25 0.06 -0.03
F 2.05 1.82 1.06
H -1.17 1.48 -0.24
H 0.58 0.21 -1.05
F -1.74 -0.10 -1.98
F 3.22 0.13 1.73
C 2.35 0.55 0.82
C -1.06 -0.52 0.24
F 2.95 0.51 -0.38
O 1.28 -0.27 0.87
H -1.76 -1.95 -1.19
H -3.01 -0.82 -0.61

FC[C@@H]1N[C@H]1S, C3H6FNS:

Vibrational wavenumbers, cm⁻¹: 88, 146, 244, 268, 359, 402, 483, 755, 812, 887, 930, 1001, 1032, 1072, 1087, 1140, 1173, 1227, 1268, 1291, 1317, 1395, 1484, 1522, 2694, 3067, 3125, 3160, 3177, 3514
Zero-point energy: 57.4 kcal/mol
Entropy at 298.15 K (vibrations below 60 cm^-1 counted as 60): 341.1 J/(mol K)
Rotational constants (GHz): 5.953, 1.540, 1.305

12
C3H6FNS
H -1.13 -1.73 -0.02
C 0.21 -0.15 -0.51
H -0.15 -2.02 -1.48
C -0.08 0.65 0.70
H 0.72 0.36 -1.32
H 1.87 0.06 0.66
N 0.96 -0.39 0.73
C -0.69 -1.27 -0.91
S 0.36 2.37 0.64
H -0.96 0.41 1.28
H 0.64 2.49 1.94
F -1.72 -0.79 -1.71